Bond strengths of FC(F)(F)c1cc(Cl)[nH]n1 (calculated, isolated molecules, 298.15 K, ±0.5 kcal/mol)

bond	radicals formed	bond dissociation enthalpy (kcal/mol)
C-F	[F] + F[C](F)c1cc(Cl)[nH]n1	126.3
C-H	FC(F)(F)c1[c]c(Cl)[nH]n1 + [H]	123.0
C-C	F[C](F)F + Clc1c[c]n[nH]1	112.8
N-H	FC(F)(F)C1=N[N]C(Cl)=C1 + [H]	105.7
C-Cl	FC(F)(F)c1c[c][nH]n1 + [Cl]	100.5